Calculated bond lengths and angles (isolated molecules, atoms numbered as in the SMILES, hydrogens last)

**CC(C)c1coc(S(C)(=O)=O)n1**

| bond | length (Å) |
| --- | --- |
| C1-C2 | 1.528 |
| C2-C3 | 1.523 |
| C2-C4 | 1.492 |
| C4:C5 | 1.353 |
| C5:O6 | 1.372 |
| O6:C7 | 1.339 |
| C7-S8 | 1.774 |
| S8-C9 | 1.757 |
| S8=O10 | 1.428 |
| S8=O11 | 1.428 |
| C7:N12 | 1.288 |
| N12:C4 | 1.399 |

| angle | value (degrees) |
| --- | --- |
| C1-C2-C3 | 111.3 |
| C1-C2-C4 | 110.3 |
| C3-C2-C4 | 111.2 |
| C2-C4-C5 | 130.5 |
| C2-C4-N12 | 121.5 |
| C5-C4-N12 | 108.0 |
| C4-C5-O6 | 108.8 |
| C5-O6-C7 | 103.4 |
| O6-C7-S8 | 117.2 |
| O6-C7-N12 | 115.9 |
| S8-C7-N12 | 126.9 |
| C7-S8-C9 | 100.9 |
| C7-S8-O10 | 107.5 |
| C7-S8-O11 | 107.5 |

**CC(C)c1coc(S)n1**

| bond | length (Å) |
| --- | --- |
| C1-C2 | 1.527 |
| C2-C3 | 1.527 |
| C2-C4 | 1.492 |
| C4:C5 | 1.348 |
| C5:O6 | 1.378 |
| O6:C7 | 1.347 |
| C7-S8 | 1.742 |
| C7:N9 | 1.290 |
| N9:C4 | 1.400 |

| angle | value (degrees) |
| --- | --- |
| C1-C2-C3 | 110.8 |
| C1-C2-C4 | 110.4 |
| C3-C2-C4 | 110.6 |
| C2-C4-C5 | 130.1 |
| C2-C4-N9 | 121.3 |
| C5-C4-N9 | 108.6 |
| C4-C5-O6 | 108.4 |
| C5-O6-C7 | 103.6 |
| O6-C7-S8 | 115.4 |
| O6-C7-N9 | 115.5 |
| S8-C7-N9 | 129.1 |
| C7-N9-C4 | 104.0 |

**CC(C)c1nc(C(=O)O)co1**

| bond | length (Å) |
| --- | --- |
| C1-C2 | 1.528 |
| C2-C3 | 1.528 |
| C2-C4 | 1.488 |
| C4:N5 | 1.292 |
| N5:C6 | 1.392 |
| C6-C7 | 1.476 |
| C7=O8 | 1.200 |
| C7-O9 | 1.342 |
| C6:C10 | 1.349 |
| C10:O11 | 1.360 |
| O11:C4 | 1.360 |

| angle | value (degrees) |
| --- | --- |
| C1-C2-C3 | 111.2 |
| C1-C2-C4 | 110.6 |
| C3-C2-C4 | 110.7 |
| C2-C4-N5 | 129.0 |
| C2-C4-O11 | 117.7 |
| N5-C4-O11 | 113.4 |
| C4-N5-C6 | 104.7 |
| N5-C6-C7 | 121.5 |
| N5-C6-C10 | 109.1 |
| C7-C6-C10 | 129.3 |
| C6-C7-O8 | 123.8 |
| C6-C7-O9 | 113.6 |
| O8-C7-O9 | 122.6 |
| C6-C10-O11 | 107.6 |

**CC(C)c1nc(C2CC2)co1**

| bond | length (Å) |
| --- | --- |
| C1-C2 | 1.530 |
| C2-C3 | 1.521 |
| C2-C4 | 1.490 |
| C4:N5 | 1.293 |
| N5:C6 | 1.396 |
| C6-C7 | 1.467 |
| C7-C8 | 1.507 |
| C8-C9 | 1.497 |
| C6:C10 | 1.350 |
| C10:O11 | 1.373 |
| O11:C4 | 1.354 |
| C9-C7 | 1.507 |

| angle | value (degrees) |
| --- | --- |
| C1-C2-C3 | 111.4 |
| C1-C2-C4 | 110.1 |
| C3-C2-C4 | 110.7 |
| C2-C4-N5 | 128.8 |
| C2-C4-O11 | 117.1 |
| N5-C4-O11 | 114.1 |
| C4-N5-C6 | 104.9 |
| N5-C6-C7 | 121.6 |
| N5-C6-C10 | 108.4 |
| C7-C6-C10 | 130.1 |
| C6-C7-C8 | 118.7 |
| C6-C7-C9 | 118.7 |
| C8-C7-C9 | 59.6 |
| C7-C8-C9 | 60.2 |

**CC(C)c1nc(F)co1**

| bond | length (Å) |
| --- | --- |
| C1-C2 | 1.528 |
| C2-C3 | 1.528 |
| C2-C4 | 1.488 |
| C4:N5 | 1.297 |
| N5:C6 | 1.367 |
| C6-F7 | 1.318 |
| C6:C8 | 1.347 |
| C8:O9 | 1.373 |
| O9:C4 | 1.353 |

| angle | value (degrees) |
| --- | --- |
| C1-C2-C3 | 111.3 |
| C1-C2-C4 | 110.7 |
| C3-C2-C4 | 110.8 |
| C2-C4-N5 | 128.1 |
| C2-C4-O9 | 117.9 |
| N5-C4-O9 | 114.0 |
| C4-N5-C6 | 103.6 |
| N5-C6-F7 | 120.5 |
| N5-C6-C8 | 111.5 |
| F7-C6-C8 | 128.0 |
| C6-C8-O9 | 105.9 |
| C8-O9-C4 | 105.1 |

**CC(C)c1nc(N(C)C)co1**

| bond | length (Å) |
| --- | --- |
| C1-C2 | 1.530 |
| C2-C3 | 1.522 |
| C2-C4 | 1.491 |
| C4:N5 | 1.294 |
| N5:C6 | 1.389 |
| C6-N7 | 1.384 |
| N7-C8 | 1.454 |
| N7-C9 | 1.446 |
| C6:C10 | 1.358 |
| C10:O11 | 1.380 |
| O11:C4 | 1.347 |

| angle | value (degrees) |
| --- | --- |
| C1-C2-C3 | 111.3 |
| C1-C2-C4 | 109.9 |
| C3-C2-C4 | 110.8 |
| C2-C4-N5 | 128.2 |
| C2-C4-O11 | 117.4 |
| N5-C4-O11 | 114.4 |
| C4-N5-C6 | 104.7 |
| N5-C6-N7 | 121.0 |
| N5-C6-C10 | 108.9 |
| N7-C6-C10 | 130.1 |
| C6-N7-C8 | 114.7 |
| C6-N7-C9 | 113.4 |
| C8-N7-C9 | 113.4 |
| C6-C10-O11 | 107.3 |